**Computed deprotonation enthalpies of NCCC(N)CC1CC1 (isolated molecules, 298.15 K, ±0.5 kcal/mol)**

ion formed,atom,deprotonation enthalpy (kcal/mol)
[NH-]C(CCN)CC1CC1,N,387.1
[NH-]CCC(N)CC1CC1,N,389.1